Calculated tautomeric equilibria (gas phase, 298.15 K, ±0.5 kcal/mol):

tautomer A: tautomer B | ΔH (A to B) (kcal/mol) | ΔG (A to B) (kcal/mol) | B at equilibrium (%)
COCNC(O)=NCN(C)C: COCNC(=O)NCN(C)C | -13.0 | -13.1 | >99
COCN=C(O)NCN(C)C: COCNC(=O)NCN(C)C | -15.5 | -15.4 | >99